Computed reaction energies (isolated molecules, 298.15 K, ±2 to 5 kJ/mol):

reaction: ΔH (kJ/mol)
CC(CCC=O)S(C)(=O)=O + chlorine, ClCl = CC(CCC=O)S(=O)(=O)CCl + hydrogen chloride, Cl: -98
CC(CCC=O)S(C)(=O)=O + water, O = CC(CCC(O)O)S(C)(=O)=O: -25
CC(CCC=O)S(C)(=O)=O + hydrogen, [H][H] = CC(CCCO)S(C)(=O)=O: -71
CC(CCC=O)S(C)(=O)=O + methane, C = CCCC=O + CCS(C)(=O)=O: 21
CC(CCC=O)S(C)(=O)=O + chlorine, ClCl = CC(CC(Cl)C=O)S(C)(=O)=O + hydrogen chloride, Cl: -116
CC(CCC=O)S(C)(=O)=O + hydrogen cyanide, C#N = CC(CCC(O)C#N)S(C)(=O)=O: -56
CC(CCC=O)S(C)(=O)=O + hydrogen peroxide, OO = CC(CCC(=O)O)S(C)(=O)=O + water, O: -371
CC(CCC=O)S(C)(=O)=O + methanol, CO = COC(O)CCC(C)S(C)(=O)=O: -43
CC(C)(CC(N)=O)CC(=O)Nc1cscn1 + chlorine, ClCl = CC(C)(CC(N)=O)CC(=O)Nc1csc(Cl)n1 + hydrogen chloride, Cl: -96
CC(C)(CC(N)=O)CC(=O)Nc1cscn1 + water, O = CC(C)(CC(N)=O)CC(=O)O + Nc1cscn1: 27
CC(C)(CC(N)=O)CC(=O)Nc1cscn1 + chlorine, ClCl = CC(CCl)(CC(N)=O)CC(=O)Nc1cscn1 + hydrogen chloride, Cl: -121
CC(C)(CC(N)=O)CC(=O)Nc1cscn1 + chlorine, ClCl = CC(C)(CC(N)=O)C(Cl)C(=O)Nc1cscn1 + hydrogen chloride, Cl: -113
CC(C)(CC(N)=O)CC(=O)Nc1cscn1 + water, O = CC(C)(CC(=O)O)CC(=O)Nc1cscn1 + ammonia, N: 24
CC(C)(CC(N)=O)CC(=O)Nc1cscn1 + nitric acid, O[N+](=O)[O-] = CC(C)(CC(N)=O)CC(=O)Nc1csc([N+](=O)[O-])n1 + water, O: -102
CC(C)(CC(N)=O)CC(=O)Nc1cscn1 + chlorine, ClCl = CC(C)(CC(N)=O)CC(=O)Nc1ncsc1Cl + hydrogen chloride, Cl: -80
CC(C)(CC(N)=O)CC(=O)Nc1cscn1 + nitric acid, O[N+](=O)[O-] = CC(C)(CC(N)=O)CC(=O)Nc1ncsc1[N+](=O)[O-] + water, O: -81
CC1C(Cl)N1C#N + chlorine, ClCl = CC1N(C#N)C1(Cl)Cl + hydrogen chloride, Cl: -101
CC1C(Cl)N1C#N = CC1=CN1C#N + hydrogen chloride, Cl: 192
CC1C(Cl)N1C#N + chlorine, ClCl = N#CN1C(Cl)C1CCl + hydrogen chloride, Cl: -107
CC1C(Cl)N1C#N + water, O = CC1C(O)N1C#N + hydrogen chloride, Cl: -3
CC1C(Cl)N1C#N + water, O = CC1C(Cl)N1C(N)=O: -131
CC(C)c1cccc(C#N)c1 + chlorine, ClCl = CC(C)c1cc(Cl)cc(C#N)c1 + hydrogen chloride, Cl: -119
CC(C)c1cccc(C#N)c1 + methane, C = propane, CCC + Cc1cccc(C#N)c1: 16
CC(C)c1cccc(C#N)c1 + chlorine, ClCl = CC(CCl)c1cccc(C#N)c1 + hydrogen chloride, Cl: -118
CC(C)c1cccc(C#N)c1 + water, O = CC(C)c1cccc(C(N)=O)c1: -72
CC(C)c1cccc(C#N)c1 + nitric acid, O[N+](=O)[O-] = CC(C)c1cc(C#N)ccc1[N+](=O)[O-] + water, O: -106
CC(C)c1cccc(C#N)c1 + nitric acid, O[N+](=O)[O-] = CC(C)c1ccc([N+](=O)[O-])c(C#N)c1 + water, O: -101
CC(C)c1cccc(C#N)c1 + methane, C = ethane, CC + CCc1cccc(C#N)c1: 16
CC(C)c1cccc(C#N)c1 + chlorine, ClCl = CC(C)(Cl)c1cccc(C#N)c1 + hydrogen chloride, Cl: -128
C#CN1C(=O)CC(=O)NC1=O + hydrogen, [H][H] = C=CN1C(=O)CC(=O)NC1=O: -213
C#CN1C(=O)CC(=O)NC1=O + chlorine, ClCl = C#CN1C(=O)NC(=O)C(Cl)C1=O + hydrogen chloride, Cl: -85
C#CC12C(CNC1SCc1ccncn1)COCN2C(C)C + chlorine, ClCl = C#CC12C(CNC1SCc1ccncn1)COCN2C(C)(C)Cl + hydrogen chloride, Cl: -111
C#CC12C(CNC1SCc1ccncn1)COCN2C(C)C + nitric acid, O[N+](=O)[O-] = C#CC12C(CNC1SCc1cc([N+](=O)[O-])ncn1)COCN2C(C)C + water, O: -99
C#CC12C(CNC1SCc1ccncn1)COCN2C(C)C + methane, C = acetylene, C#C + CC(C)N1COCC2CNC(SCc3ccncn3)C21C: 44
C#CC12C(CNC1SCc1ccncn1)COCN2C(C)C + nitric acid, O[N+](=O)[O-] = C#CC12C(CNC1SCc1ncncc1[N+](=O)[O-])COCN2C(C)C + water, O: -99
C#CC12C(CNC1SCc1ccncn1)COCN2C(C)C + hydrogen peroxide, OO = C#CC12C(CNC1S(=O)Cc1ccncn1)COCN2C(C)C + water, O: -196
C#CC12C(CNC1SCc1ccncn1)COCN2C(C)C + chlorine, ClCl = C#CC12C(CNC1SCc1ncncc1Cl)COCN2C(C)C + hydrogen chloride, Cl: -95
C#CC12C(CNC1SCc1ccncn1)COCN2C(C)C + methane, C = C#CC12C(CNC1SCc1ccncn1)COCN2CC + ethane, CC: 34
C#CC12C(CNC1SCc1ccncn1)COCN2C(C)C + chlorine, ClCl = C#CC12C(CNC1SC(Cl)c1ccncn1)COCN2C(C)C + hydrogen chloride, Cl: -95
C=CCC(=O)OCC(N)=O + water, O = CC(O)CC(=O)OCC(N)=O: -62
C=CCC(=O)OCC(N)=O + chlorine, ClCl = C=CCC(=O)OC(Cl)C(N)=O + hydrogen chloride, Cl: -109
C=CCC(=O)OCC(N)=O + water, O = C=CCC(=O)O + NC(=O)CO: 7
C=CCC(=O)OCC(N)=O + chlorine, ClCl = C=CC(Cl)C(=O)OCC(N)=O + hydrogen chloride, Cl: -110
C=CCC(=O)OCC(N)=O + hydrogen chloride, Cl = NC(=O)COC(=O)CCCCl: -65
C=CCC(=O)OCC(N)=O + hydrogen, [H][H] = CCCC(=O)OCC(N)=O: -131
C=CCC(=O)OCC(N)=O + methane, C = C=CCC(=O)OCC + formamide, NC=O: 27
C=CCC(=O)OCC(N)=O + methane, C = propene, C=CC + CC(=O)OCC(N)=O: 6